## Electron affinities of radicals, computed (gas phase, 298.15 K, ±0.018 eV)

radical	anion	electron affinity (eV)
[O]OC=CCO	[O-]OC=CCO	2.352